**Reaction enthalpies from bond strengths (calculated, isolated molecules, 298.15 K, bond dissociation enthalpies in kJ/mol, machine-learned potential, ±2 kJ/mol)**

C=CN(C)CS(C)(=O)=O + water (O) -> C=C(O)N(C)CS(C)(=O)=O + hydrogen ([H][H])
Broken: C-H in C=CN(C)CS(C)(=O)=O 448.4, O-H in water (O) 496.4
Formed: C-O in C=C(O)N(C)CS(C)(=O)=O 455.4, H-H in hydrogen ([H][H]) 435.4
ΔH = 944.8 - 890.8 = 54.0 kJ/mol